**Electron affinities of radicals, calculated (gas phase, 298.15 K, machine-learned potential, ±0.5 kcal/mol)**

radical: anion, electron affinity (kcal/mol)
[NH]CC1CNCCO1: [NH-]CC1CNCCO1, 20.8
NCC1C[N]CCO1: NCC1C[N-]CCO1, 23.5
[NH]CN1CCOC(N)C1: [NH-]CN1CCOC(N)C1, 27.6
[NH]C1CN(CN)CCO1: [NH-]C1CN(CN)CCO1, 32.6
[NH]CN1CCOC(O)C1: [NH-]CN1CCOC(O)C1, 33.3
NCN1CCOC([O])C1: NCN1CCOC([O-])C1, 55.4